Tautomers (computed, gas phase, 298.15 K, ±0.5 kcal/mol)

| tautomer A | tautomer B | ΔH (A to B) (kcal/mol) | ΔG (A to B) (kcal/mol) | B at equilibrium (%) |
| --- | --- | --- | --- | --- |
| C=C(O)c1cnccc1Cc1ccccc1 | CC(=O)c1cnccc1Cc1ccccc1 | -11.4 | -11.7 | >99 |
| C=C(O)c1cnccc1Cl | CC(=O)c1cnccc1Cl | -10.8 | -10.8 | >99 |
| C=C(O)c1cnccc1F | CC(=O)c1cnccc1F | -11.2 | -11.5 | >99 |
| CC(=O)C1C=NC=CC1=N | CC(=O)c1cnccc1N | -36.4 | -35.8 | >99 |
| C=C(O)c1c[nH]ccc1=N | CC(=O)c1cnccc1N | -27.3 | -28.1 | >99 |
| CC(=O)c1c[nH]ccc1=N | CC(=O)c1cnccc1N | -19.5 | -19.5 | >99 |
| C=C(O)C1C=NC=CC1=N | CC(=O)c1cnccc1N | -44.6 | -45.1 | >99 |